## Tautomeric equilibria (calculated, gas phase, 298.15 K, ±0.4 kcal/mol)

| tautomer A | tautomer B | ΔH (A to B) (kcal/mol) | ΔG (A to B) (kcal/mol) | B at equilibrium (%) |
| --- | --- | --- | --- | --- |
| CS(=O)(=O)C(O)C=CO | CS(=O)(=O)C(O)CC=O | -4.6 | -4.9 | >99 |
| C=C1C=CC(OC)=CN1 | COc1ccc(C)nc1 | -25.1 | -25.5 | >99 |
| O=C1CSC([N+](=O)[O-])=N1 | O=[N+]([O-])c1nc(O)cs1 | -4.1 | -3.6 | >99 |
| CC(CO)CC=CO | CC(CO)CCC=O | -6.8 | -7.2 | >99 |